Electron affinities of radicals (calculated, isolated molecules, 298.15 K, ±1.8 kJ/mol)

| radical | anion | electron affinity (kJ/mol) |
| --- | --- | --- |
| OC[S] | OC[S-] | 227 |
| [C]#CCCOB(O)O | [C-]#CCCOB(O)O | 335 |
| C#CCCOB([O])O | C#CCCOB([O-])O | 336 |
| [C]#CCOB(O)O | [C-]#CCOB(O)O | 350 |
| C#CCOB([O])O | C#CCOB([O-])O | 335 |
| C=CCCOB([O])O | C=CCCOB([O-])O | 325 |
| C=CCOB([O])O | C=CCOB([O-])O | 324 |